## Enthalpies of homolysis of Cc1ccc(CC(=O)SCBr)cc1, calculated (gas phase, 298.15 K, from a machine-learned potential, ±0.6 kcal/mol)

bond	radicals formed	enthalpy of homolysis (kcal/mol)
C-C	methyl radical, [CH3] + O=C(Cc1cc[c]cc1)SCBr	103.5
C-C	Cc1cc[c]cc1 + [CH2]C(=O)SCBr	97.9
C-C	[CH2]c1ccc(C)cc1 + O=[C]SCBr	70.8
C-S	Cc1ccc(C[C]=O)cc1 + [S]CBr	75.6
C-S	Cc1ccc(CC(=O)[S])cc1 + [CH2]Br	73.0
C-Br	[CH2]SC(=O)Cc1ccc(C)cc1 + bromine atom, [Br]	62.0
C-H	[CH2]c1ccc(CC(=O)SCBr)cc1 + hydrogen atom, [H]	90.8
C-H	Cc1[c]cc(CC(=O)SCBr)cc1 + hydrogen atom, [H]	112.6
C-H	Cc1c[c]c(CC(=O)SCBr)cc1 + hydrogen atom, [H]	112.8
C-H	Cc1ccc([CH]C(=O)SCBr)cc1 + hydrogen atom, [H]	82.5
C-H	Cc1ccc(CC(=O)S[CH]Br)cc1 + hydrogen atom, [H]	94.9